One bond to hydrogen stretched or pressed, computed positions (Å) and forces (kcal/mol/Å, ±0.2). Atoms in the order of the SMILES, hydrogens last

molecule,bond,relaxed length (Å),length (Å),"force on H, away from its neighbour (kcal/mol/Å)",energy above the relaxed shape (kcal/mol)
CS[C@@H](C[C@@H]1CO1)OC(C)=O,C6–H20,1.082,0.997,87.5,3.5

CS[C@@H](C[C@@H]1CO1)OC(C)=O

23
positions, forces
C 0.099 -0.717 3.125 -0.8 0.0 -0.5
S -0.022 0.882 2.301 0.1 0.0 0.1
C -0.268 0.369 0.596 0.1 -0.1 0.4
C -0.594 1.598 -0.233 -0.1 0.8 -0.4
C -0.881 1.241 -1.661 0.2 -1.4 -0.5
C -1.927 1.925 -2.416 44.8 -59.0 -39.2
O -2.145 0.612 -1.892 0.6 -1.6 1.0
O 0.924 -0.211 0.036 -0.1 0.2 -0.1
C 0.981 -1.561 -0.032 -0.3 0.4 0.2
C 2.276 -1.994 -0.649 0.2 -0.3 0.1
O 0.112 -2.294 0.358 0.1 -0.2 0.0
H -0.761 -1.337 2.891 0.4 0.3 0.1
H 1.013 -1.233 2.847 0.1 -0.2 0.1
H 0.118 -0.504 4.191 0.2 -0.1 0.1
H -1.066 -0.369 0.545 -0.1 -0.1 0.1
H 0.246 2.295 -0.185 -0.4 -0.3 0.0
H -1.469 2.085 0.199 0.4 -0.1 -0.1
H -0.064 0.791 -2.213 -0.2 -0.1 -0.1
H -1.862 1.980 -3.494 1.1 -1.1 -0.6
H -2.449 2.647 -1.969 -46.3 62.8 39.6
H 2.283 -3.073 -0.752 0.0 -0.2 0.0
H 3.101 -1.674 -0.015 0.0 0.1 -0.1
H 2.402 -1.520 -1.619 0.1 0.1 -0.1